Calculated vibrations (isolated molecules, harmonic)

**O=C(O)c1ncccc1/N=C\n1cc(F)c(Cl)n1, C10H6ClFN4O2**

Frequencies (harmonic, cm-1): 26, 29, 49, 76, 117, 122, 154, 213, 220, 237, 264, 294, 360, 388, 438, 445, 459, 490, 541, 581, 594, 600, 630, 650, 675, 705, 742, 760, 778, 792, 820, 825, 854, 879, 940, 954, 995, 999, 1079, 1111, 1145, 1154, 1185, 1213, 1233, 1291, 1322, 1325, 1396, 1416, 1424, 1461, 1473, 1478, 1499, 1613, 1630, 1655, 1761, 1821, 3171, 3192, 3202, 3217, 3284, 3566
Zero-point energy: 100.1 kcal/mol
Entropy at 298.15 K (vibrations below 60 cm^-1 counted as 60): 511.5 J/(mol K)
Rotational constants (GHz): 0.598, 0.279, 0.262

**CC(=O)N/C(=N/O)O[C@@H]1C[C@](OC(F)(F)F)(B(O)O)CN1C(F)F, C9H13BF5N3O6**

Frequencies (harmonic, cm-1): 6, 22, 36, 49, 68, 71, 80, 86, 94, 109, 119, 127, 134, 141, 158, 192, 217, 228, 285, 298, 316, 328, 339, 357, 399, 416, 421, 441, 461, 482, 488, 496, 502, 516, 538, 557, 591, 609, 615, 637, 651, 674, 685, 696, 733, 747, 788, 819, 864, 874, 895, 925, 953, 969, 986, 1004, 1015, 1028, 1036, 1048, 1068, 1069, 1100, 1119, 1132, 1149, 1184, 1200, 1233, 1243, 1268, 1280, 1298, 1315, 1326, 1330, 1356, 1373, 1377, 1399, 1410, 1414, 1416, 1447, 1462, 1477, 1488, 1492, 1504, 1540, 1716, 1776, 3053, 3068, 3070, 3118, 3132, 3136, 3140, 3144, 3182, 3522, 3752, 3836, 3865
Zero-point energy: 165.0 kcal/mol
Entropy at 298.15 K (vibrations below 60 cm^-1 counted as 60): 679.7 J/(mol K)
Rotational constants (GHz): 0.323, 0.192, 0.147

**O=[N+]([O-])c1nnnn1C(F)(F)F, C2F3N5O2**

Frequencies (harmonic, cm-1): 26, 76, 126, 154, 194, 253, 358, 369, 415, 465, 538, 593, 627, 683, 714, 770, 788, 843, 982, 1087, 1104, 1138, 1272, 1286, 1302, 1337, 1371, 1495, 1530, 1629
Zero-point energy: 33.6 kcal/mol
Entropy at 298.15 K (vibrations below 60 cm^-1 counted as 60): 404.9 J/(mol K)
Rotational constants (GHz): 1.418, 0.976, 0.658

**CC(=O)N[C@H]1CC[C@H](c2ccc(F)cc2)CC1, C14H18FNO**

Frequencies (harmonic, cm-1): 27, 34, 45, 47, 60, 87, 121, 187, 200, 226, 232, 301, 348, 362, 385, 403, 408, 423, 448, 473, 474, 521, 546, 582, 633, 645, 659, 736, 783, 800, 825, 829, 848, 868, 913, 914, 949, 955, 975, 989, 999, 1018, 1034, 1048, 1059, 1076, 1106, 1122, 1134, 1161, 1178, 1181, 1224, 1247, 1252, 1265, 1274, 1293, 1309, 1323, 1329, 1337, 1354, 1356, 1377, 1391, 1400, 1403, 1417, 1452, 1479, 1485, 1490, 1495, 1496, 1506, 1547, 1552, 1643, 1659, 1742, 3003, 3006, 3016, 3026, 3031, 3055, 3056, 3076, 3080, 3084, 3097, 3139, 3151, 3177, 3181, 3214, 3215, 3648
Zero-point energy: 186.9 kcal/mol
Entropy at 298.15 K (vibrations below 60 cm^-1 counted as 60): 538.9 J/(mol K)
Rotational constants (GHz): 1.827, 0.155, 0.152

**C=C[C@@H]1CCC[C@@H]1C(F)(F)F, C8H11F3**

Frequencies (harmonic, cm-1): 54, 73, 88, 142, 167, 214, 276, 312, 348, 375, 420, 522, 573, 608, 666, 710, 726, 816, 840, 855, 910, 934, 939, 968, 1008, 1019, 1042, 1060, 1084, 1130, 1152, 1198, 1218, 1236, 1246, 1292, 1308, 1311, 1313, 1327, 1339, 1354, 1364, 1429, 1471, 1498, 1504, 1526, 1694, 3045, 3060, 3067, 3079, 3081, 3105, 3115, 3131, 3142, 3151, 3238
Zero-point energy: 112.8 kcal/mol
Entropy at 298.15 K (vibrations below 60 cm^-1 counted as 60): 423.6 J/(mol K)
Rotational constants (GHz): 1.462, 0.996, 0.732

**C=C[C@@H]1CCC[C@H]1C(F)(F)F, C8H11F3**

Frequencies (harmonic, cm-1): 51, 71, 102, 157, 198, 236, 267, 323, 349, 400, 501, 531, 556, 590, 614, 665, 689, 797, 875, 910, 924, 937, 941, 980, 1004, 1028, 1044, 1056, 1101, 1127, 1161, 1195, 1203, 1213, 1267, 1274, 1306, 1313, 1330, 1331, 1352, 1356, 1389, 1426, 1460, 1498, 1500, 1518, 1691, 3021, 3039, 3054, 3068, 3087, 3107, 3112, 3125, 3150, 3159, 3242
Zero-point energy: 112.9 kcal/mol
Entropy at 298.15 K (vibrations below 60 cm^-1 counted as 60): 419.5 J/(mol K)
Rotational constants (GHz): 1.563, 0.898, 0.671